Bonds broken and formed (computed, gas phase, 298.15 K, bond dissociation enthalpies in kJ/mol, ±3 kJ/mol)

C=CCC=Cc1cccc(C(C)C)c1 + chlorine (ClCl) -> C=CCC=Cc1cccc(C(C)Cl)c1 + chloromethane (CCl); broken C-C in C=CCC=Cc1cccc(C(C)C)c1 321, Cl-Cl in chlorine (ClCl) 242; formed C-Cl in C=CCC=Cc1cccc(C(C)Cl)c1 303, C-Cl in chloromethane (CCl) 350; ΔH 563 - 653 = -90 kJ/mol